# Vibrations of NC[C@@H](Cl)CCc1ccncc1, C9H13ClN2 (computed, isolated molecules, harmonic)

Harmonic vibrations (cm^-1): 28, 46, 51, 124, 160, 175, 215, 266, 300, 354, 379, 385, 439, 484, 509, 591, 633, 678, 757, 788, 814, 854, 881, 891, 928, 980, 981, 1004, 1009, 1021, 1069, 1092, 1100, 1114, 1142, 1178, 1186, 1226, 1239, 1248, 1269, 1286, 1324, 1350, 1365, 1381, 1401, 1440, 1447, 1476, 1497, 1504, 1532, 1610, 1649, 1657, 2988, 3026, 3055, 3064, 3080, 3108, 3110, 3167, 3172, 3184, 3192, 3510, 3596
Zero-point energy: 555 kJ/mol
Entropy at 298.15 K (vibrations below 60 cm^-1 counted as 60): 454.0 J/(mol K)
Rotational constants (GHz): 1.392, 0.429, 0.426